# Conformers (computed, gas phase, atoms numbered as in the SMILES, hydrogens last, machine-learned potential, ±0.1 kcal/mol)

## O=C(O)CC(=O)/C=C(\O)c1ccc(F)cc1

| conformer | shape | ΔE (kcal/mol) |
| --- | --- | --- |
| 1 | O1-C2-O3-H17 -174°; O1-C2-C4-C5 148°; C2-C4-C5-O6 41°; C4-C5-C7-C8 -178°; C7-C8-O9-H21 0°; hydrogen bond O3-H···O6 1.77 Å; hydrogen bond O9-H···O6 1.63 Å | 0.00 |
| 2 | O1-C2-O3-H17 174°; O1-C2-C4-C5 -148°; C2-C4-C5-O6 -41°; C4-C5-C7-C8 178°; C7-C8-O9-H21 0°; hydrogen bond O3-H···O6 1.77 Å; hydrogen bond O9-H···O6 1.63 Å | 0.00 |
| 3 | O1-C2-O3-H17 0°; O1-C2-C4-C5 18°; C2-C4-C5-O6 128°; C4-C5-C7-C8 -178°; C7-C8-O9-H21 -1°; hydrogen bond O9-H···O6 1.63 Å | 0.93 |
| 4 | O1-C2-O3-H17 1°; O1-C2-C4-C5 -91°; C2-C4-C5-O6 124°; C4-C5-C7-C8 180°; C7-C8-O9-H21 0°; hydrogen bond O9-H···O6 1.63 Å | 1.23 |

## O=C(O)CC(=O)/C=C(/O)c1ccco1

| conformer | shape | ΔE (kcal/mol) |
| --- | --- | --- |
| 1 | O1-C2-O3-H15 -179°; O1-C2-C4-C5 176°; C2-C4-C5-O6 4°; C4-C5-C7-C8 -177°; C7-C8-O9-H19 -179°; hydrogen bond O3-H···O6 1.69 Å | 0.00 |
| 2 | O1-C2-O3-H15 0°; O1-C2-C4-C5 -9°; C2-C4-C5-O6 -107°; C4-C5-C7-C8 -179°; C7-C8-O9-H19 -179° | 2.00 |
| 3 | O1-C2-O3-H15 175°; O1-C2-C4-C5 -142°; C2-C4-C5-O6 -53°; C4-C5-C7-C8 -36°; C7-C8-O9-H19 -11°; hydrogen bond O3-H···O6 1.81 Å | 2.21 |
| 4 | O1-C2-O3-H15 -172°; O1-C2-C4-C5 138°; C2-C4-C5-O6 52°; C4-C5-C7-C8 30°; C7-C8-O9-H19 -177°; hydrogen bond O3-H···O6 1.80 Å | 2.95 |
| 5 | O1-C2-O3-H15 174°; O1-C2-C4-C5 -152°; C2-C4-C5-O6 -35°; C4-C5-C7-C8 17°; C7-C8-O9-H19 -165°; hydrogen bond O3-H···O6 1.72 Å | 4.48 |

## O=C(O)CC(=O)/C=C(\O)c1ccco1

| conformer | shape | ΔE (kcal/mol) |
| --- | --- | --- |
| 1 | O1-C2-O3-H15 179°; O1-C2-C4-C5 -178°; C2-C4-C5-O6 -2°; C4-C5-C7-C8 180°; C7-C8-O9-H19 0°; hydrogen bond O3-H···O6 1.70 Å; hydrogen bond O9-H···O6 1.68 Å | 0.00 |
| 2 | O1-C2-O3-H15 -4°; O1-C2-C4-C5 98°; C2-C4-C5-O6 -4°; C4-C5-C7-C8 178°; C7-C8-O9-H19 0°; hydrogen bond O9-H···O6 1.66 Å | 0.83 |
| 3 | O1-C2-O3-H15 0°; O1-C2-C4-C5 -5°; C2-C4-C5-O6 -109°; C4-C5-C7-C8 179°; C7-C8-O9-H19 1°; hydrogen bond O9-H···O6 1.66 Å | 1.10 |
| 4 | O1-C2-O3-H15 1°; O1-C2-C4-C5 -8°; C2-C4-C5-O6 -96°; C4-C5-C7-C8 -179°; C7-C8-O9-H19 0°; hydrogen bond O9-H···O6 1.64 Å | 1.12 |